Bonds broken and formed (calculated, gas phase, 298.15 K, bond dissociation enthalpies in kcal/mol, ±0.4 kcal/mol)

CCCC(C)Br + C -> CC + CCC(C)Br: ΔH 2.6 kcal/mol
  broken: C-C in CCCC(C)Br 89.7, C-H in C 104.7
  formed: C-C in CC 90.0, C-H in CCC(C)Br 101.8

CCCC([SiH3])Br + S -> [SiH3]C(Br)CS + CC: ΔH 4.2 kcal/mol
  broken: C-C in CCCC([SiH3])Br 86.0, S-H in S 90.9
  formed: C-S in [SiH3]C(Br)CS 71.7, C-H in CC 101.0